Relaxed molecules, calculated positions (Å). Atoms in no particular order

atom x y z
O1 0.69 2.70 3.17
C2 -1.18 -1.78 -3.81
H3 1.30 -1.89 1.58
C4 -0.26 -1.56 -1.47
C5 -0.29 1.74 2.81
C6 0.52 -2.04 -0.36
C7 0.68 -1.41 0.82
H8 -0.52 0.38 0.48
H9 0.94 -0.06 3.12
H10 0.13 -3.18 -2.75
H11 1.02 -3.00 -0.50
C12 -0.38 -2.23 -2.62
H13 -1.96 -2.51 -4.05
H14 -0.91 1.61 3.69
H15 -0.78 -0.61 -1.37
H16 -0.93 2.13 2.00
H17 2.11 3.91 2.43
H18 -0.55 -1.71 -4.70
C19 1.41 3.17 2.06
H20 0.75 3.63 1.33
C21 0.30 0.43 2.39
N22 -2.32 0.54 -3.42
C23 0.10 -0.13 1.20
H24 1.97 2.36 1.57
C25 -1.83 -0.49 -3.61

SMILES: COC/C=C/C=C\C=C\CC#N

---

atom x y z
H1 0.48 -0.59 -1.38
C2 1.47 0.84 0.50
H3 -2.35 2.30 -2.59
C4 -0.57 1.50 -0.83
H5 0.38 -3.31 0.03
O6 1.02 -1.17 2.75
H7 0.64 2.75 0.44
H8 2.21 1.20 1.21
C9 0.66 -3.14 1.07
O10 1.26 -1.08 -1.06
O11 -0.89 -1.06 1.15
C12 -2.62 2.36 -1.54
C13 0.57 1.74 0.07
O14 -1.44 2.51 -0.74
S15 0.47 -1.43 1.44
H16 2.56 -0.99 0.47
H17 -3.21 3.25 -1.35
O18 -0.74 0.57 -1.59
H19 1.70 -3.43 1.24
H20 -3.15 1.46 -1.26
C21 1.56 -0.63 0.21
H22 0.00 -3.67 1.75

SMILES: COC(=O)/C=C\[C@H](O)S(C)(=O)=O

---

atom x y z
N1 -0.76 -0.56 1.07
H2 2.30 0.71 1.38
H3 -3.77 -1.00 -2.33
S4 1.86 0.56 -0.98
O5 1.16 -1.86 1.45
C6 -2.03 -0.32 -1.04
C7 2.04 1.41 0.59
C8 -2.95 -0.68 -1.72
C9 -0.90 0.11 -0.23
H10 2.86 2.12 0.47
H11 0.41 -1.25 -1.39
H12 -0.87 1.19 -0.15
H13 1.14 1.96 0.86
C14 0.44 -1.15 0.81
C15 0.49 -0.51 -0.60
H16 -1.43 -0.72 1.80

SMILES: C#C[C@H]1NC(=O)[C@@H]1SC